Bonds broken and formed, calculated (gas phase, 298.15 K, bond dissociation enthalpies in kJ/mol, ±2 kJ/mol):

CS(=O)CCOS(C)(=O)=O + hydrogen, [H][H] -> dimethyl sulfoxide, CS(C)=O + methyl methanesulfonate, COS(C)(=O)=O: ΔH -24.7 kJ/mol
  broken: C-C in CS(=O)CCOS(C)(=O)=O 383.3, H-H in hydrogen, [H][H] 435.4
  formed: C-H in dimethyl sulfoxide, CS(C)=O 424.5, C-H in methyl methanesulfonate, COS(C)(=O)=O 418.9